Conformers, computed (isolated molecules, atoms numbered as in the SMILES, hydrogens last, ±0.1 kcal/mol)

**CC(=O)N/C=C\CCN**

| conformer | shape | relative energy (kcal/mol) |
| --- | --- | --- |
| 1 | C1-C2-N4-C5 -172°; C2-N4-C5-C6 -172°; C5-C6-C7-C8 -87°; C6-C7-C8-N9 60°; C7-C8-N9-H20 168°; hydrogen bond N4-H···N9 2.25 Å | 0.00 |
| 2 | C1-C2-N4-C5 179°; C2-N4-C5-C6 179°; C5-C6-C7-C8 50°; C6-C7-C8-N9 -87°; C7-C8-N9-H20 177°; hydrogen bond N4-H···N9 1.92 Å | 0.71 |
| 3 | C1-C2-N4-C5 6°; C2-N4-C5-C6 -168°; C5-C6-C7-C8 -88°; C6-C7-C8-N9 60°; C7-C8-N9-H20 164°; hydrogen bond N4-H···N9 2.26 Å | 2.35 |
| 4 | C1-C2-N4-C5 0°; C2-N4-C5-C6 173°; C5-C6-C7-C8 -33°; C6-C7-C8-N9 82°; C7-C8-N9-H20 -178°; hydrogen bond N4-H···N9 1.89 Å | 3.14 |
| 5 | C1-C2-N4-C5 178°; C2-N4-C5-C6 -179°; C5-C6-C7-C8 -103°; C6-C7-C8-N9 63°; C7-C8-N9-H20 64° | 3.19 |

**CCC(=O)N(C)COC(C)=O**

| conformer | shape | relative energy (kcal/mol) |
| --- | --- | --- |
| 1 | C1-C2-C3-O4 1°; C2-C3-N5-C6 -173°; C3-N5-C7-O8 -82°; N5-C7-O8-C9 -180°; C7-O8-C9-C10 180° | 0.00 |
| 2 | C1-C2-C3-O4 1°; C2-C3-N5-C6 -14°; C3-N5-C7-O8 89°; N5-C7-O8-C9 179°; C7-O8-C9-C10 177° | 0.86 |
| 3 | C1-C2-C3-O4 -97°; C2-C3-N5-C6 176°; C3-N5-C7-O8 83°; N5-C7-O8-C9 180°; C7-O8-C9-C10 -180° | 0.98 |
| 4 | C1-C2-C3-O4 -93°; C2-C3-N5-C6 -176°; C3-N5-C7-O8 -90°; N5-C7-O8-C9 179°; C7-O8-C9-C10 -179° | 1.05 |

**CC[C@H]1C[C@]1(NC)NC(=O)c1nccnn1**

| conformer | shape | relative energy (kcal/mol) |
| --- | --- | --- |
| 1 | C1-C2-C3-C4 84°; C4-C5-N6-C7 -86°; C4-C5-N8-C9 -152°; C5-N8-C9-O10 4°; N8-C9-C11-N12 -175° | 0.00 |
| 2 | C1-C2-C3-C4 79°; C4-C5-N6-C7 158°; C4-C5-N8-C9 85°; C5-N8-C9-O10 -4°; N8-C9-C11-N12 176° | 0.08 |
| 3 | C1-C2-C3-C4 81°; C4-C5-N6-C7 159°; C4-C5-N8-C9 -124°; C5-N8-C9-O10 1°; N8-C9-C11-N12 -178° | 1.15 |
| 4 | C1-C2-C3-C4 -155°; C4-C5-N6-C7 -84°; C4-C5-N8-C9 54°; C5-N8-C9-O10 0°; N8-C9-C11-N12 179° | 1.61 |
| 5 | C1-C2-C3-C4 81°; C4-C5-N6-C7 159°; C4-C5-N8-C9 -124°; C5-N8-C9-O10 1°; N8-C9-C11-N12 1° | 2.81 |